Computed vibrations of O=C/C=C\[C@H]1C[C@H]1c1ccccc1, C12H12O (isolated molecules, harmonic)

Harmonic vibrations (cm^-1): 25, 32, 78, 131, 149, 191, 196, 269, 337, 408, 411, 451, 471, 498, 602, 626, 675, 711, 734, 778, 804, 838, 854, 861, 917, 933, 989, 993, 1003, 1007, 1019, 1024, 1040, 1052, 1074, 1094, 1108, 1129, 1173, 1188, 1194, 1198, 1245, 1277, 1319, 1346, 1353, 1406, 1413, 1465, 1480, 1496, 1537, 1629, 1654, 1674, 1736, 2954, 3146, 3149, 3152, 3174, 3179, 3189, 3191, 3198, 3202, 3209, 3239
Zero-point energy: 540 kJ/mol
Entropy at 298.15 K (vibrations below 60 cm^-1 counted as 60): 447.9 J/(mol K)
Rotational constants (GHz): 1.551, 0.411, 0.357